Calculated conformers (gas phase, atoms numbered as in the SMILES, hydrogens last, ±0.1 kcal/mol):

C=C(CN)CO/C=C/OC(F)(F)F

conformer,shape,ΔE (kcal/mol)
1,C1-C2-C3-N4 -108°; C2-C3-N4-H18 -169°; C1-C2-C5-O6 20°; C2-C5-O6-C7 77°; C5-O6-C7-C8 2°,0.00
2,C1-C2-C3-N4 119°; C2-C3-N4-H18 -73°; C1-C2-C5-O6 121°; C2-C5-O6-C7 178°; C5-O6-C7-C8 2°,1.44
3,C1-C2-C3-N4 99°; C2-C3-N4-H18 56°; C1-C2-C5-O6 -128°; C2-C5-O6-C7 -177°; C5-O6-C7-C8 1°,1.53
4,C1-C2-C3-N4 0°; C2-C3-N4-H18 56°; C1-C2-C5-O6 122°; C2-C5-O6-C7 179°; C5-O6-C7-C8 0°,1.96
5,C1-C2-C3-N4 -6°; C2-C3-N4-H18 -70°; C1-C2-C5-O6 121°; C2-C5-O6-C7 178°; C5-O6-C7-C8 1°,2.17

C=C(CN)CO/C=C/S

conformer,shape,ΔE (kcal/mol)
1,C1-C2-C3-N4 -2°; C2-C3-N4-H14 -56°; C1-C2-C5-O6 -123°; C2-C5-O6-C7 -178°; C5-O6-C7-C8 -1°,0.00
2,C1-C2-C3-N4 117°; C2-C3-N4-H14 -72°; C1-C2-C5-O6 120°; C2-C5-O6-C7 177°; C5-O6-C7-C8 1°,1.66
3,C1-C2-C3-N4 -122°; C2-C3-N4-H14 68°; C1-C2-C5-O6 -4°; C2-C5-O6-C7 -180°; C5-O6-C7-C8 -1°,1.74
4,C1-C2-C3-N4 6°; C2-C3-N4-H14 70°; C1-C2-C5-O6 124°; C2-C5-O6-C7 178°; C5-O6-C7-C8 0°,2.05
5,C1-C2-C3-N4 0°; C2-C3-N4-H14 -59°; C1-C2-C5-O6 0°; C2-C5-O6-C7 180°; C5-O6-C7-C8 0°,2.34

C=C(CN)CO/C=C\S

conformer,shape,ΔE (kcal/mol)
1,C1-C2-C3-N4 121°; C2-C3-N4-H14 -71°; C1-C2-C5-O6 121°; C2-C5-O6-C7 93°; C5-O6-C7-C8 -170°,0.00
2,C1-C2-C3-N4 118°; C2-C3-N4-H14 169°; C1-C2-C5-O6 120°; C2-C5-O6-C7 163°; C5-O6-C7-C8 163°,0.57
3,C1-C2-C3-N4 -122°; C2-C3-N4-H14 -174°; C1-C2-C5-O6 -4°; C2-C5-O6-C7 173°; C5-O6-C7-C8 168°,0.88
4,C1-C2-C3-N4 7°; C2-C3-N4-H14 71°; C1-C2-C5-O6 125°; C2-C5-O6-C7 174°; C5-O6-C7-C8 168°,1.21

C=C(CN)CO/C=C/[S@@](C)=O

conformer,shape,ΔE (kcal/mol)
1,C1-C2-C3-N4 -119°; C2-C3-N4-H16 74°; C1-C2-C5-O6 -121°; C2-C5-O6-C7 -177°; C5-O6-C7-C8 -1°,0.00
2,C1-C2-C3-N4 115°; C2-C3-N4-H16 -67°; C1-C2-C5-O6 111°; C2-C5-O6-C7 99°; C5-O6-C7-C8 -7°,0.31
3,C1-C2-C3-N4 7°; C2-C3-N4-H16 -171°; C1-C2-C5-O6 126°; C2-C5-O6-C7 179°; C5-O6-C7-C8 0°,0.65
4,C1-C2-C3-N4 -9°; C2-C3-N4-H16 171°; C1-C2-C5-O6 -127°; C2-C5-O6-C7 -178°; C5-O6-C7-C8 -1°,0.69
5,C1-C2-C3-N4 0°; C2-C3-N4-H16 -58°; C1-C2-C5-O6 -120°; C2-C5-O6-C7 71°; C5-O6-C7-C8 -178°,1.33